**Calculated torsional energies (isolated molecules, the rest relaxed at each angle, atoms numbered as in the SMILES, hydrogens last, ±0.004 eV)**

ClCc1ccon1

| Cl1-C2-C3-C4 angle (degrees) | torsional energy (eV) |
| --- | --- |
| -150 | 0.135 |
| -120 | 0.107 |
| -90 | 0.038 |
| -60 | 0.000 |
| -30 | 0.024 |
| 0 | 0.052 |
| 30 | 0.024 |
| 60 | 0.000 |
| 90 | 0.038 |
| 120 | 0.107 |
| 150 | 0.135 |
| 180 | 0.131 |

C=C(/C=C/[SiH3])C(C)(C)C

| C1-C2-C3-C4 angle (degrees) | torsional energy (eV) |
| --- | --- |
| -150 | 0.085 |
| -120 | 0.152 |
| -90 | 0.095 |
| -60 | 0.027 |
| -30 | 0.001 |
| 0 | 0.036 |
| 30 | 0.001 |
| 60 | 0.027 |
| 90 | 0.095 |
| 120 | 0.152 |
| 150 | 0.085 |
| 180 | 0.030 |

C=NCBr

| C1-N2-C3-Br4 angle (degrees) | torsional energy (eV) |
| --- | --- |
| -150 | 0.222 |
| -120 | 0.166 |
| -90 | 0.186 |
| -60 | 0.190 |
| -30 | 0.067 |
| 0 | 0.000 |
| 30 | 0.067 |
| 60 | 0.190 |
| 90 | 0.186 |
| 120 | 0.166 |
| 150 | 0.222 |
| 180 | 0.279 |

CC(=O)O[C@@H]1C=CC=CC1=O

| C2-O4-C5-C6 angle (degrees) | torsional energy (eV) |
| --- | --- |
| -150 | 0.000 |
| -120 | 0.026 |
| -90 | 0.048 |
| -60 | 0.106 |
| -30 | 0.290 |
| 0 | 0.370 |
| 30 | 0.207 |
| 60 | 0.031 |
| 90 | 0.063 |
| 120 | 0.287 |
| 150 | 0.363 |
| 180 | 0.122 |

C[C@@H](N)[S@@](C)=O

| C1-C2-S4-C5 angle (degrees) | torsional energy (eV) |
| --- | --- |
| -150 | 0.141 |
| -120 | 0.305 |
| -90 | 0.200 |
| -60 | 0.092 |
| -30 | 0.175 |
| 0 | 0.294 |
| 30 | 0.184 |
| 60 | 0.026 |
| 90 | 0.010 |
| 120 | 0.095 |
| 150 | 0.035 |
| 180 | 0.006 |